Enthalpies of homolysis, calculated (gas phase, 298.15 K, ±0.02 eV)

O=C(CS)NCS:

bond: radicals formed; enthalpy of homolysis (eV)
- N-H: O=C(CS)[N]CS + [H]; 4.727
- C-N: O=[C]CS + [NH]CS; 4.246
- C-H: O=C(CS)N[CH]S + [H]; 4.025
- C-N: [NH]C(=O)CS + [CH2]S; 3.994
- C-H: O=C([CH]S)NCS + [H]; 3.901
- S-H: O=C(CS)NC[S] + [H]; 3.835
- S-H: O=C(C[S])NCS + [H]; 3.780
- C-C: O=[C]NCS + [CH2]S; 3.600
- C-S: [CH2]C(=O)NCS + [SH]; 3.093
- C-S: [CH2]NC(=O)CS + [SH]; 2.983

c1cnc2snnc2c1:

- C-H: [c]1cnc2snnc2c1 + [H]; 4.957
- C-H: [c]1ccnc2snnc12 + [H]; 4.946
- C-H: [c]1ccc2nnsc2n1 + [H]; 4.702